Conformers (computed, isolated molecules, atoms numbered as in the SMILES, hydrogens last, from a machine-learned potential, ±0.1 kcal/mol)

O=[N+]([O-])[C@H]1CCC[C@@H]2CCCN[C@H]21:

conformer: shape | energy above the lowest (kcal/mol)
1: O1-N2-C4-C5 65°; N2 on C4 axial; C9 on C8 equatorial; N12 on C13 equatorial; C7 on C8 equatorial; C4 on C13 equatorial; hydrogen bond N12-H···O3 2.24 Å | 0.00
2: O1-N2-C4-C5 -74°; hydrogen bond N12-H···O1 2.22 Å | 5.59
3: O1-N2-C4-C5 109° | 6.91

O=[N+]([O-])[C@H]1CCC[C@@H]2CCCN[C@@H]21:

1: O1-N2-C4-C5 -64°; N2 on C4 equatorial; C9 on C8 axial; N12 on C13 equatorial; C7 on C8 equatorial; C4 on C13 axial | 0.00
2: O1-N2-C4-C5 176°; N2 on C4 axial; C9 on C8 equatorial; N12 on C13 axial; C7 on C8 axial; C4 on C13 equatorial | 0.43
3: O1-N2-C4-C5 75° | 4.08
4: O1-N2-C4-C5 90° | 6.59

O=C(OCS)c1cccc(C2CC2)c1:

1: O1-C2-O3-C4 1°; C2-O3-C4-S5 78°; O3-C4-S5-H17 -79°; O1-C2-C6-C7 -178°; C9-C10-C11-C12 -142° | 0.00
2: O1-C2-O3-C4 -1°; C2-O3-C4-S5 -78°; O3-C4-S5-H17 79°; O1-C2-C6-C7 178°; C9-C10-C11-C12 -36° | 0.17
3: O1-C2-O3-C4 -1°; C2-O3-C4-S5 -78°; O3-C4-S5-H17 79°; O1-C2-C6-C7 178°; C9-C10-C11-C12 -61° | 1.15
4: O1-C2-O3-C4 -1°; C2-O3-C4-S5 -78°; O3-C4-S5-H17 79°; O1-C2-C6-C7 -2°; C9-C10-C11-C12 55° | 1.17
5: O1-C2-O3-C4 1°; C2-O3-C4-S5 -178°; O3-C4-S5-H17 -74°; O1-C2-C6-C7 178°; C9-C10-C11-C12 145° | 2.15

CN(C)/C=C\c1cccc(C(C)(C)C)c1:

1: C1-N2-C4-C5 -174°; C4-C5-C6-C7 -159°; C9-C10-C11-C12 -120° | 0.00
2: C1-N2-C4-C5 -174°; C4-C5-C6-C7 24°; C9-C10-C11-C12 -121° | 0.57